## Computed electron affinities of radicals (gas phase, 298.15 K, machine-learned potential, ±0.5 kcal/mol)

| radical | anion | electron affinity (kcal/mol) |
| --- | --- | --- |
| [NH]CC(F)Cc1ccc(Cl)cc1 | [NH-]CC(F)Cc1ccc(Cl)cc1 | 33.0 |
| C=CC1CCCC[C]1C=O | C=CC1CCCC[C-]1C=O | 39.9 |
| CC(=O)[CH]C1=CCC1 | CC(=O)[CH-]C1=CCC1 | 41.2 |
| [CH2]C(=O)CC1=CCC1 | [CH2-]C(=O)CC1=CCC1 | 45.4 |
| C=C(C)C([NH])(C#N)Cc1ccc(F)cc1 | C=C(C)C([NH-])(C#N)Cc1ccc(F)cc1 | 47.2 |
| CC(C)(C)C[N]c1cccc(C(=O)O)c1 | CC(C)(C)C[N-]c1cccc(C(=O)O)c1 | 47.3 |
| C=CCCSC(=O)C[CH]C(=O)O | C=CCCSC(=O)C[CH-]C(=O)O | 47.7 |
| C=CC([CH]C(=O)O)CC(C=C)c1ccccc1 | C=CC([CH-]C(=O)O)CC(C=C)c1ccccc1 | 47.7 |
| O=C[CH]C#Cc1ccco1 | O=C[CH-]C#Cc1ccco1 | 51.3 |
| C[Si](C)(C)[CH]C=O | C[Si](C)(C)[CH-]C=O | 52.3 |
| CSCC([O])CCN | CSCC([O-])CCN | 57.5 |
| C=CCCSC(=O)[CH]CC(=O)O | C=CCCSC(=O)[CH-]CC(=O)O | 67.9 |
| CC(C)(C)CNc1cccc(C([O])=O)c1 | CC(C)(C)CNc1cccc(C(=O)[O-])c1 | 81.1 |
| C=CC(CC([O])=O)CC(C=C)c1ccccc1 | C=CC(CC(=O)[O-])CC(C=C)c1ccccc1 | 82.9 |
| C=CCCSC(=O)CCC([O])=O | C=CCCSC(=O)CCC(=O)[O-] | 83.4 |